Enthalpies of isomers (calculated, isolated molecules, 298.15 K)

**C8H8F2OS (±0.2 kcal/mol)**

isomer	enthalpy above the lowest of these (kcal/mol)
O[C@H](/C=C/C(F)F)c1cccs1	0.0
O[C@H](/C=C\C(F)F)c1cccs1	2.3

**C9H10O3 (±0.2 kcal/mol)**

isomer	enthalpy above the lowest of these (kcal/mol)
C#C/C=C\O[C@H](C=C)CC(=O)O	0.1
C#C/C=C/O[C@H](C=C)CC(=O)O	0.0

**C15H17F3 (±0.3 kcal/mol)**

isomer	enthalpy above the lowest of these (kcal/mol)
CC[C@H]1CCC=C[C@H]1c1ccc(C(F)(F)F)cc1	1.2
CC[C@H]1CCC=C[C@@H]1c1ccc(C(F)(F)F)cc1	0.0

**C10H14N2O3S (±0.7 kcal/mol)**

isomer	enthalpy above the lowest of these (kcal/mol)
CS(=O)(=O)CNC(=O)[C@H](N)c1ccccc1	3.8
CC(=O)NCNc1cccc(S(C)(=O)=O)c1	4.8
CCc1cc(S(C)(=O)=O)cc(NC(C)=O)n1	0.0
CS(=O)(=O)CNC(=O)NCc1ccccc1	0.4
NS(=O)(=O)[C@H]1CCC[C@@H]1Oc1cccnc1	19.0
CO/C(CS(C)(=O)=O)=N/Cc1ccncc1	34.9
C[S@](=O)C[C@H](CN)c1ccc([N+](=O)[O-])cc1	86.5
CCNS(=O)(=O)c1cccc(NC(C)=O)c1	3.8

**C13H20N4O2S2 (±0.3 kcal/mol)**

isomer	enthalpy above the lowest of these (kcal/mol)
CO[C@H]1CS[C@@]2(C(=O)Nc3ccc(N(C)C)s3)NCN[C@H]12	13.8
CO[C@H]1CS[C@]2(C(=O)Nc3ccc(N(C)C)s3)NCN[C@H]12	0.0
CO[C@H]1CS[C@@]2(C(=O)Nc3ccc(N(C)C)s3)NCN[C@@H]12	0.6
CO[C@H]1CS[C@]2(C(=O)Nc3ccc(N(C)C)s3)NCN[C@@H]12	15.0

**C10H12OS2 (±0.6 kcal/mol)**

isomer	enthalpy above the lowest of these (kcal/mol)
O=C(CC1CC1)SCc1cccs1	23.7
C=C(C)CC(=O)SCc1cccs1	14.7
CSCC(=O)SCc1ccccc1	0.6
C=C[C@H](O/C=C/SC)c1cccs1	47.2
CSCSC(=O)Cc1ccccc1	0.0